Computed conformers (gas phase, atoms numbered as in the SMILES, hydrogens last, machine-learned potential, ±0.004 eV)

C[C@H]1NCS[C@]2(C(=O)N[C@@H]3CC[C@H]4C[C@H]43)SCC[C@]12NO:

conformer	shape	relative energy (eV)
1	S5-C6-C7-O8 147°; C6-C7-N9-C10 -178°; C7-N9-C10-C11 -79°; C18-C19-N20-O21 -75°; C19-N20-O21-H44 127°; C1 on C2 axial; C7 on C6 axial; S16 on C6 equatorial; C18 on C19 axial; N20 on C19 equatorial; hydrogen bond N20-H···O8 1.94 Å	0.000
2	S5-C6-C7-O8 -157°; C6-C7-N9-C10 170°; C7-N9-C10-C11 -170°; C18-C19-N20-O21 60°; C19-N20-O21-H44 -116°; C1 on C2 equatorial; C7 on C6 equatorial; S16 on C6 axial; C18 on C19 equatorial; N20 on C19 axial	0.083
3	S5-C6-C7-O8 154°; C6-C7-N9-C10 -177°; C7-N9-C10-C11 58°; C18-C19-N20-O21 -77°; C19-N20-O21-H44 127°; C1 on C2 axial; C7 on C6 axial; S16 on C6 equatorial; C18 on C19 axial; N20 on C19 equatorial; hydrogen bond N20-H···O8 1.93 Å	0.125
4	S5-C6-C7-O8 -157°; C6-C7-N9-C10 171°; C7-N9-C10-C11 -75°; C18-C19-N20-O21 -46°; C19-N20-O21-H44 120°; C1 on C2 equatorial; C7 on C6 equatorial; S16 on C6 axial; C18 on C19 equatorial; N20 on C19 axial	0.221
5	S5-C6-C7-O8 -158°; C6-C7-N9-C10 178°; C7-N9-C10-C11 -86°; C18-C19-N20-O21 62°; C19-N20-O21-H44 -116°; C1 on C2 equatorial; C7 on C6 equatorial; S16 on C6 axial; C18 on C19 equatorial; N20 on C19 axial	0.263

C[C@H]1NCS[C@@]2(C(=O)N[C@@H]3CC[C@H]4C[C@H]43)SCC[C@@]12NO:

conformer	shape	relative energy (eV)
1	S5-C6-C7-O8 -153°; C6-C7-N9-C10 171°; C7-N9-C10-C11 -74°; C18-C19-N20-O21 161°; C19-N20-O21-H44 66°; C1 on C2 equatorial; C7 on C6 axial; S16 on C6 equatorial; C18 on C19 axial; N20 on C19 equatorial; hydrogen bond O21-H···O8 1.70 Å	0.000
2	S5-C6-C7-O8 -107°; C6-C7-N9-C10 -170°; C7-N9-C10-C11 -160°; C18-C19-N20-O21 52°; C19-N20-O21-H44 -127°; C1 on C2 equatorial; C7 on C6 axial; S16 on C6 equatorial; C18 on C19 axial; N20 on C19 equatorial; hydrogen bond N20-H···O8 2.20 Å	0.092
3	S5-C6-C7-O8 -129°; C6-C7-N9-C10 175°; C7-N9-C10-C11 63°; C18-C19-N20-O21 150°; C19-N20-O21-H44 79°; C1 on C2 equatorial; C7 on C6 axial; S16 on C6 equatorial; C18 on C19 axial; N20 on C19 equatorial; hydrogen bond O21-H···O8 1.77 Å	0.126
4	S5-C6-C7-O8 -68°; C6-C7-N9-C10 175°; C7-N9-C10-C11 -75°; C18-C19-N20-O21 -65°; C19-N20-O21-H44 129°; C1 on C2 equatorial; C7 on C6 axial; S16 on C6 equatorial; C18 on C19 axial; N20 on C19 equatorial	0.184
5	S5-C6-C7-O8 -142°; C6-C7-N9-C10 176°; C7-N9-C10-C11 65°; C18-C19-N20-O21 152°; C19-N20-O21-H44 83°; C1 on C2 equatorial; C7 on C6 axial; S16 on C6 equatorial; C18 on C19 axial; N20 on C19 equatorial; hydrogen bond O21-H···O8 1.75 Å	0.252

C[C@H]1Nc2[nH]nnc2[C@]1(C#N)C[P@](C)CC#N:

conformer	shape	relative energy (eV)
1	C8-C9-C12-P13 -74°; C9-C12-P13-C14 162°; C12-P13-C15-C16 -94°	0.000
2	C8-C9-C12-P13 -44°; C9-C12-P13-C14 -164°; C12-P13-C15-C16 54°	0.005
3	C8-C9-C12-P13 68°; C9-C12-P13-C14 -93°; C12-P13-C15-C16 48°	0.048
4	C8-C9-C12-P13 -46°; C9-C12-P13-C14 -166°; C12-P13-C15-C16 170°	0.056

C[C@H]1Nc2[nH]nnc2[C@@]1(C#N)C[P@@](C)CC#N:

conformer	shape	relative energy (eV)
1	C8-C9-C12-P13 49°; C9-C12-P13-C14 164°; C12-P13-C15-C16 -169°	0.000
2	C8-C9-C12-P13 -59°; C9-C12-P13-C14 -30°; C12-P13-C15-C16 39°	0.019
3	C8-C9-C12-P13 -67°; C9-C12-P13-C14 96°; C12-P13-C15-C16 -46°	0.081
4	C8-C9-C12-P13 -179°; C9-C12-P13-C14 98°; C12-P13-C15-C16 70°	0.087
5	C8-C9-C12-P13 61°; C9-C12-P13-C14 -177°; C12-P13-C15-C16 115°	0.109